## Bond dissociation enthalpy by substituent, computed (gas phase, 298.15 K, ±0.5 kcal/mol)

substituent,molecule,product,bond dissociation enthalpy (kcal/mol)
fluoro,O=C(OCF)C(O)O,O=[C]C(O)O + [O]CF,95.2
chloro,O=C(OCCl)C(O)O,O=[C]C(O)O + [O]CCl,96.3
bromo,O=C(OCBr)C(O)O,O=[C]C(O)O + [O]CBr,96.9
acetoxy,CC(=O)OCOC(=O)C(O)O,CC(=O)OC[O] + O=[C]C(O)O,97.5
methoxy,COCOC(=O)C(O)O,COC[O] + O=[C]C(O)O,97.9
nitro,O=C(OC[N+](=O)[O-])C(O)O,O=[C]C(O)O + [O]C[N+](=O)[O-],98.2
methylthio,CSCOC(=O)C(O)O,CSC[O] + O=[C]C(O)O,98.5
mercapto,O=C(OCS)C(O)O,O=[C]C(O)O + [O]CS,100.4
cyano,N#CCOC(=O)C(O)O,N#CC[O] + O=[C]C(O)O,100.5
formyl,O=CCOC(=O)C(O)O,[O]CC=O + O=[C]C(O)O,100.7
methylsulfonyl,CS(=O)(=O)COC(=O)C(O)O,CS(=O)(=O)C[O] + O=[C]C(O)O,100.8
vinyl,C=CCOC(=O)C(O)O,C=CC[O] + O=[C]C(O)O,101.0
dimethylamino,CN(C)COC(=O)C(O)O,CN(C)C[O] + O=[C]C(O)O,101.0
amino,NCOC(=O)C(O)O,NC[O] + O=[C]C(O)O,101.0
methyl,CCOC(=O)C(O)O,CC[O] + O=[C]C(O)O,101.3
tert-butyl,CC(C)(C)COC(=O)C(O)O,CC(C)(C)C[O] + O=[C]C(O)O,101.3
H,COC(=O)C(O)O,C[O] + O=[C]C(O)O,101.7
carboxy,O=C(O)COC(=O)C(O)O,[O]CC(=O)O + O=[C]C(O)O,101.8
isopropyl,CC(C)COC(=O)C(O)O,CC(C)C[O] + O=[C]C(O)O,101.9
benzyl,O=C(OCCc1ccccc1)C(O)O,O=[C]C(O)O + [O]CCc1ccccc1,102.1